Distorted molecules, computed positions (Å), relaxed positions (Å), forces (eV/Å, ±0.009) and work on the way back, half of force times distance (eV). Atoms in the order of the SMILES, hydrogens last

C1CC1[C@@H]1CC[C@@H]([C@H]2CO2)C1

27
positions, relaxed positions, forces, work
C -1.437 -0.539 -2.754 -1.535 -0.587 -2.815 -1.272 -3.219 -4.513 0.277
C -2.791 -0.540 -1.972 -2.726 -0.609 -1.894 13.726 -6.717 6.386 0.927
C -1.570 0.261 -1.632 -1.578 0.319 -1.619 0.364 5.929 2.350 0.186
C -0.566 0.093 -0.474 -0.672 0.050 -0.453 -4.324 -1.806 2.047 0.289
C -1.110 0.702 0.928 -1.142 0.635 0.877 -0.133 -5.268 -3.027 0.256
C 0.088 0.668 1.675 0.085 0.474 1.771 3.310 -7.347 1.768 0.793
C 1.409 0.768 0.806 1.290 0.749 0.847 -3.741 3.998 -0.318 0.178
C 2.507 -0.095 0.912 2.450 -0.190 1.049 -4.486 -5.069 8.611 0.958
C 2.667 -0.950 2.282 2.722 -0.897 2.297 1.051 2.845 -0.283 0.102
O 2.121 -1.532 1.190 2.144 -1.582 1.179 0.058 -0.270 -1.648 0.016
C 0.767 0.680 -0.592 0.731 0.648 -0.595 -0.058 2.824 -0.392 -0.044
H -1.731 -0.090 -3.740 -1.663 -0.153 -3.795 1.338 -0.647 0.750 0.045
H -0.841 -1.539 -2.740 -0.857 -1.427 -2.774 -1.100 2.131 -0.106 0.130
H -2.903 -1.408 -1.352 -2.837 -1.463 -1.241 -0.111 -0.353 0.211 0.018
H -3.539 -0.228 -2.276 -3.653 -0.188 -2.255 -12.053 5.861 -5.439 0.747
H -1.771 1.425 -1.871 -1.754 1.369 -1.821 0.742 -2.491 0.556 0.090
H -0.552 -1.020 -0.277 -0.575 -1.035 -0.330 0.462 0.881 -0.250 -0.005
H -1.350 1.607 0.698 -1.381 1.693 0.736 -2.170 5.694 -1.234 0.255
H -1.955 0.093 1.287 -2.029 0.141 1.271 0.410 0.545 0.043 -0.002
H 0.074 -0.540 2.077 0.127 -0.560 2.117 0.380 2.809 -0.930 -0.037
H 0.078 1.103 2.584 0.074 1.124 2.645 0.362 2.214 2.748 0.106
H 1.716 1.833 1.068 1.674 1.757 1.020 0.236 -1.085 -0.928 0.059
H 3.315 -0.087 0.421 3.298 -0.006 0.396 5.736 0.557 -3.957 0.023
H 2.029 -0.779 3.170 2.055 -0.763 3.140 0.137 0.085 -0.747 0.014
H 3.730 -1.087 2.541 3.735 -1.193 2.536 -0.475 -0.645 -0.250 0.034
H 1.290 0.075 -1.279 1.371 0.053 -1.247 1.247 -0.013 -1.002 0.035
H 0.619 1.771 -0.894 0.648 1.643 -1.040 0.365 -1.441 -0.450 0.130

Sum of the work: 5.581 eV. Energy above the relaxed shape: 5.367 eV

Cl/C=C/C=C\C=C/c1ccncc1

23
positions, relaxed positions, forces, work
Cl -1.426 1.355 5.894 -1.426 1.355 5.894 0.001 -0.008 -0.009 0.000
C -1.271 0.186 4.641 -1.271 0.186 4.641 -0.003 0.007 0.030 0.000
C -0.771 0.482 3.437 -0.771 0.482 3.437 -0.001 0.033 -0.032 0.000
C -0.655 -0.524 2.403 -0.655 -0.524 2.403 0.006 0.001 0.002 0.000
C -0.161 -0.330 1.159 -0.161 -0.330 1.159 0.018 -0.020 0.020 0.000
C 0.396 0.913 0.668 0.396 0.913 0.668 0.002 -0.004 0.026 0.000
C 0.766 1.174 -0.602 0.766 1.174 -0.602 0.023 0.020 -0.011 0.000
C 0.593 0.305 -1.772 0.593 0.305 -1.772 -0.225 0.079 0.309 0.000
C -0.544 -0.476 -1.988 -0.544 -0.476 -1.988 -3.176 0.078 2.626 0.000
C -0.625 -1.256 -3.134 -0.625 -1.256 -3.134 -0.346 -0.109 0.127 0.000
N 0.326 -1.312 -4.070 0.326 -1.312 -4.070 0.027 0.052 0.069 0.000
C 1.405 -0.550 -3.869 1.405 -0.550 -3.869 0.044 0.043 0.019 0.000
C 1.579 0.268 -2.762 1.579 0.268 -2.762 -0.055 -0.098 -0.081 0.000
H -1.613 -0.800 4.918 -1.613 -0.800 4.918 -0.003 -0.004 0.002 0.000
H -0.458 1.498 3.238 -0.458 1.498 3.238 -0.005 -0.020 0.011 0.000
H -1.007 -1.516 2.661 -1.007 -1.516 2.661 0.007 -0.003 -0.001 0.000
H -0.151 -1.177 0.487 -0.151 -1.177 0.487 0.013 0.020 0.021 0.000
H 0.587 1.692 1.396 0.587 1.692 1.396 -0.004 -0.011 -0.016 0.000
H 1.267 2.115 -0.795 1.267 2.115 -0.795 0.003 -0.006 -0.005 0.000
H -1.618 -0.448 -1.083 -1.370 -0.454 -1.292 3.652 -0.070 -3.110 0.778
H -1.503 -1.863 -3.314 -1.503 -1.863 -3.314 0.013 0.009 -0.003 0.000
H 2.166 -0.594 -4.636 2.166 -0.594 -4.636 0.011 -0.002 -0.015 0.000
H 2.476 0.862 -2.663 2.476 0.862 -2.663 0.000 0.015 0.019 0.000

Sum of the work: 0.778 eV. Energy above the relaxed shape: 1.050 eV

O=C(O)C[C@@H]1CC[C@H]1OC(F)(F)F

22
positions, relaxed positions, forces, work
O 1.700 0.524 1.454 1.727 0.420 1.541 -4.988 -6.579 17.658 1.043
C 1.932 0.849 0.479 1.988 0.887 0.462 5.506 7.342 -15.948 0.429
O 3.301 1.247 0.204 3.232 1.285 0.131 -9.148 0.115 -11.268 0.729
C 0.916 1.159 -0.706 1.033 1.105 -0.679 6.227 0.696 2.462 0.379
C -0.408 0.711 -0.356 -0.411 0.755 -0.387 -4.211 3.329 -2.882 0.124
C -1.259 1.474 0.747 -1.174 1.402 0.794 6.313 -9.086 4.485 0.701
C -1.938 0.003 1.200 -1.956 0.075 0.944 -0.268 4.582 -11.804 1.678
C -0.842 -0.555 0.234 -0.815 -0.611 0.196 0.968 -4.178 3.028 0.073
O -1.350 -1.636 -0.694 -1.254 -1.613 -0.736 3.698 -0.031 0.421 0.168
C -0.271 -2.494 -1.092 -0.330 -2.510 -1.082 -2.387 -0.328 -1.916 0.063
F 0.814 -1.987 -1.681 0.780 -1.938 -1.580 -0.045 1.463 0.913 0.083
F -0.774 -3.256 -2.088 -0.834 -3.304 -2.010 -0.575 0.063 0.690 0.043
F 0.153 -3.302 -0.156 0.070 -3.269 -0.056 -0.041 0.102 0.935 0.050
H 3.852 1.258 0.811 3.790 1.102 0.898 7.328 -0.304 9.570 0.213
H 1.432 0.600 -1.425 1.410 0.526 -1.523 -0.023 -1.186 -1.777 0.131
H 1.311 2.194 -0.987 1.116 2.153 -0.974 -1.893 -0.812 0.424 0.204
H -0.836 0.907 -1.431 -0.995 0.898 -1.297 -0.645 -0.831 1.995 0.189
H -0.537 1.468 1.615 -0.520 1.575 1.645 -0.516 1.488 -0.931 0.061
H -1.667 2.284 0.512 -1.748 2.297 0.577 -3.980 6.467 -1.498 0.155
H -2.817 0.140 0.365 -2.853 0.074 0.328 1.170 -1.042 2.190 -0.027
H -2.328 -0.323 2.027 -2.190 -0.285 1.941 -1.275 -1.678 4.853 -0.329
H -0.018 -0.997 0.938 -0.067 -1.024 0.866 -1.215 0.413 -1.598 0.082

Sum of the work: 6.241 eV. Energy above the relaxed shape: 6.134 eV

CC#CCSSCOc1ccccc1

26
positions, relaxed positions, forces, work
C -2.513 -0.962 -1.454 -2.466 -1.083 -1.403 1.232 -4.685 -0.337 0.304
C -2.210 -0.057 -0.432 -2.265 -0.036 -0.409 -0.222 1.774 1.313 0.040
C -2.096 0.740 0.471 -2.082 0.827 0.413 1.132 0.773 -0.274 0.049
C -1.673 1.828 1.374 -1.747 1.854 1.379 -5.864 0.686 -2.440 0.220
S -1.104 3.390 0.719 -1.123 3.409 0.621 -0.678 0.888 0.323 -0.001
S 0.154 2.919 -0.705 0.166 2.774 -0.804 0.469 -0.516 -1.545 0.117
C 1.596 2.439 0.214 1.640 2.378 0.174 0.378 -1.786 0.117 0.060
O 1.441 1.201 0.988 1.478 1.276 1.033 -0.160 4.956 3.109 0.253
C 1.240 0.009 0.566 1.363 0.026 0.486 2.678 -0.643 -6.970 0.438
C 1.646 -0.321 -0.829 1.535 -0.268 -0.863 -2.257 1.502 -0.480 0.173
C 1.379 -1.668 -1.209 1.399 -1.587 -1.293 3.979 11.229 -8.048 0.833
C 1.146 -2.517 -0.356 1.091 -2.602 -0.399 -1.946 -6.243 3.062 0.253
C 0.856 -2.377 0.898 0.919 -2.292 0.949 0.702 5.921 4.205 0.381
C 0.991 -0.998 1.387 1.055 -0.987 1.391 -0.995 -4.503 -0.382 -0.057
H -2.174 -0.708 -2.440 -2.226 -0.711 -2.398 0.001 0.626 -0.404 -0.009
H -3.562 -1.303 -1.489 -3.499 -1.426 -1.407 0.491 0.289 0.080 0.001
H -1.825 -1.949 -1.226 -1.817 -1.932 -1.193 -1.782 1.996 -0.527 0.001
H -2.660 2.139 1.875 -2.623 2.179 1.942 1.466 -0.199 -0.199 0.016
H -1.025 1.553 2.050 -0.994 1.492 2.077 3.262 -1.757 3.532 0.152
H 1.803 3.290 0.873 1.867 3.219 0.822 0.227 -0.877 0.318 0.030
H 2.422 2.191 -0.452 2.454 2.223 -0.539 0.001 0.713 -0.309 0.025
H 1.795 0.541 -1.703 1.756 0.502 -1.585 -0.284 -2.444 2.629 0.208
H 1.555 -1.747 -2.302 1.532 -1.812 -2.342 -0.318 -1.045 0.911 0.019
H 1.020 -3.398 -0.748 0.985 -3.620 -0.744 -0.529 -5.404 -1.726 0.606
H 0.742 -3.126 1.588 0.678 -3.072 1.659 -0.510 -1.732 1.276 0.015
H 0.966 -0.801 2.384 0.924 -0.729 2.433 -0.476 0.479 2.765 0.095

Sum of the work: 4.222 eV. Energy above the relaxed shape: 4.150 eV

NC/C=C/CC=O

16
positions, relaxed positions, forces, work
N 1.794 1.502 1.528 1.813 1.472 1.586 -5.766 -2.271 4.764 0.117
C 1.788 0.872 0.383 1.816 0.849 0.262 0.515 -0.054 -7.651 0.471
C 0.797 -0.159 0.298 0.789 -0.235 0.220 -4.877 -1.793 -2.185 0.173
C -0.318 -0.244 -0.558 -0.223 -0.267 -0.646 6.531 4.236 0.798 0.226
C -1.251 -1.267 -0.633 -1.257 -1.342 -0.677 -2.909 1.328 -7.046 0.114
C -2.677 -0.871 -0.582 -2.672 -0.827 -0.621 -0.428 8.545 -1.184 0.210
O -3.050 0.400 -0.627 -2.975 0.340 -0.613 1.758 -5.371 0.464 0.230
H 0.869 1.882 1.706 0.934 1.951 1.736 0.663 0.266 0.367 0.036
H 2.477 2.066 1.644 2.544 2.166 1.654 5.301 4.919 1.231 0.430
H 2.697 0.353 0.120 2.806 0.418 0.108 0.919 0.124 0.290 0.052
H 1.643 1.649 -0.505 1.633 1.550 -0.561 0.098 -1.571 0.791 0.055
H 0.895 -0.974 0.954 0.884 -1.009 0.975 0.221 -0.818 1.340 0.027
H -0.136 0.484 -1.374 -0.328 0.530 -1.373 -1.237 -0.223 0.390 0.114
H -1.132 -1.856 -1.637 -1.188 -1.938 -1.595 -0.293 0.783 1.528 0.008
H -1.195 -1.896 0.056 -1.123 -2.050 0.145 1.182 -5.774 5.978 0.753
H -3.474 -1.509 -0.650 -3.453 -1.608 -0.599 -1.677 -2.322 0.124 0.100

Sum of the work: 3.118 eV. Energy above the relaxed shape: 2.975 eV